**Computed conformers (gas phase, atoms numbered as in the SMILES, hydrogens last, ±0.4 kJ/mol)**

CCC/N=C(/Cc1ccc(C(F)(F)F)cc1)OC

conformer: shape | ΔE (kJ/mol)
1: C1-C2-C3-N4 64°; C2-C3-N4-C5 -174°; N4-C5-C6-C7 -102°; C5-C6-C7-C8 -140°; C9-C10-C11-F12 134° | 0.0
2: C1-C2-C3-N4 -64°; C2-C3-N4-C5 179°; N4-C5-C6-C7 -103°; C5-C6-C7-C8 -138°; C9-C10-C11-F12 38° | 0.6
3: C1-C2-C3-N4 -179°; C2-C3-N4-C5 -174°; N4-C5-C6-C7 -102°; C5-C6-C7-C8 42°; C9-C10-C11-F12 154° | 1.5

CCC/N=C(\Cc1ccc(C(F)(F)F)cc1)OC

1: C1-C2-C3-N4 179°; C2-C3-N4-C5 106°; N4-C5-C6-C7 -72°; C5-C6-C7-C8 -55°; C9-C10-C11-F12 17° | 0.0
2: C1-C2-C3-N4 68°; C2-C3-N4-C5 -118°; N4-C5-C6-C7 -75°; C5-C6-C7-C8 146°; C9-C10-C11-F12 90° | 2.8
3: C1-C2-C3-N4 64°; C2-C3-N4-C5 -174°; N4-C5-C6-C7 -81°; C5-C6-C7-C8 -58°; C9-C10-C11-F12 -98° | 3.4
4: C1-C2-C3-N4 -176°; C2-C3-N4-C5 -97°; N4-C5-C6-C7 -81°; C5-C6-C7-C8 -44°; C9-C10-C11-F12 -77° | 3.9
5: C1-C2-C3-N4 -179°; C2-C3-N4-C5 -165°; N4-C5-C6-C7 -69°; C5-C6-C7-C8 138°; C9-C10-C11-F12 109° | 4.3